# Enthalpies of homolysis, computed (isolated molecules, 298.15 K, some bonds left out, from a machine-learned potential, ±0.5 kcal/mol)

## CC(N)C(=O)OCCl

{"bond": "C-H", "radicals_formed": "[CH2]C(N)C(=O)OCCl + hydrogen atom ([H])", "enthalpy_of_homolysis_kcal_per_mol": 103.2}
{"bond": "N-H", "radicals_formed": "CC([NH])C(=O)OCCl + hydrogen atom ([H])", "enthalpy_of_homolysis_kcal_per_mol": 101.6}
{"bond": "C-H", "radicals_formed": "CC(N)C(=O)O[CH]Cl + hydrogen atom ([H])", "enthalpy_of_homolysis_kcal_per_mol": 98.7}
{"bond": "C-O", "radicals_formed": "CC(N)[C]=O + [O]CCl", "enthalpy_of_homolysis_kcal_per_mol": 95.9}
{"bond": "C-C", "radicals_formed": "C[CH]N + O=[C]OCCl", "enthalpy_of_homolysis_kcal_per_mol": 87.5}
{"bond": "C-Cl", "radicals_formed": "[CH2]OC(=O)C(C)N + chlorine atom ([Cl])", "enthalpy_of_homolysis_kcal_per_mol": 82.7}
{"bond": "C-N", "radicals_formed": "C[CH]C(=O)OCCl + amino radical ([NH2])", "enthalpy_of_homolysis_kcal_per_mol": 81.3}
{"bond": "C-H", "radicals_formed": "C[C](N)C(=O)OCCl + hydrogen atom ([H])", "enthalpy_of_homolysis_kcal_per_mol": 80.3}
{"bond": "C-C", "radicals_formed": "methyl radical ([CH3]) + N[CH]C(=O)OCCl", "enthalpy_of_homolysis_kcal_per_mol": 71.9}

## 2-hydroperoxypyridine (OOc1ccccn1)

{"bond": "C-H", "radicals_formed": "OOc1[c]cccn1 + hydrogen atom ([H])", "enthalpy_of_homolysis_kcal_per_mol": 115.6}
{"bond": "C-H", "radicals_formed": "OOc1cc[c]cn1 + hydrogen atom ([H])", "enthalpy_of_homolysis_kcal_per_mol": 115.3}
{"bond": "C-H", "radicals_formed": "OOc1c[c]ccn1 + hydrogen atom ([H])", "enthalpy_of_homolysis_kcal_per_mol": 112.8}
{"bond": "C-H", "radicals_formed": "OOc1ccc[c]n1 + hydrogen atom ([H])", "enthalpy_of_homolysis_kcal_per_mol": 109.9}
{"bond": "O-H", "radicals_formed": "[O]Oc1ccccn1 + hydrogen atom ([H])", "enthalpy_of_homolysis_kcal_per_mol": 91.5}
{"bond": "C-O", "radicals_formed": "[O]O + [c]1ccccn1", "enthalpy_of_homolysis_kcal_per_mol": 86.5}
{"bond": "O-O", "radicals_formed": "hydroxyl radical ([OH]) + [O]c1ccccn1", "enthalpy_of_homolysis_kcal_per_mol": 31.8}

## FC(F)(F)c1c[nH]c2ccccc12

{"bond": "C-F", "radicals_formed": "fluorine atom ([F]) + F[C](F)c1c[nH]c2ccccc12", "enthalpy_of_homolysis_kcal_per_mol": 121.1}
{"bond": "C-H", "radicals_formed": "FC(F)(F)c1[c][nH]c2ccccc12 + hydrogen atom ([H])", "enthalpy_of_homolysis_kcal_per_mol": 120.7}
{"bond": "C-C", "radicals_formed": "F[C](F)F + [c]1c[nH]c2ccccc12", "enthalpy_of_homolysis_kcal_per_mol": 119.1}
{"bond": "C-H", "radicals_formed": "FC(F)(F)c1c[nH]c2ccc[c]c12 + hydrogen atom ([H])", "enthalpy_of_homolysis_kcal_per_mol": 114.1}
{"bond": "C-H", "radicals_formed": "FC(F)(F)c1c[nH]c2[c]cccc12 + hydrogen atom ([H])", "enthalpy_of_homolysis_kcal_per_mol": 113.8}
{"bond": "C-H", "radicals_formed": "FC(F)(F)c1c[nH]c2cc[c]cc12 + hydrogen atom ([H])", "enthalpy_of_homolysis_kcal_per_mol": 113.3}
{"bond": "C-H", "radicals_formed": "FC(F)(F)c1c[nH]c2c[c]ccc12 + hydrogen atom ([H])", "enthalpy_of_homolysis_kcal_per_mol": 113.1}
{"bond": "N-H", "radicals_formed": "FC(F)(F)C1=C[N]c2ccccc21 + hydrogen atom ([H])", "enthalpy_of_homolysis_kcal_per_mol": 95.5}